Calculated conformers (gas phase, atoms numbered as in the SMILES, hydrogens last, machine-learned potential, ±0.1 kcal/mol)

**COC=C=CC=O**

conformer: shape | energy above the lowest (kcal/mol)
1: C1-O2-C3-C4 1°; C4-C5-C6-O7 179° | 0.00
2: C1-O2-C3-C4 -160°; C4-C5-C6-O7 -179° | 3.46

**COC=C=CCC(C)=O**

1: C1-O2-C3-C4 0°; C4-C5-C6-C7 -121°; C5-C6-C7-C8 179° | 0.00
2: C1-O2-C3-C4 0°; C4-C5-C6-C7 111°; C5-C6-C7-C8 -86° | 0.18
3: C1-O2-C3-C4 0°; C4-C5-C6-C7 -115°; C5-C6-C7-C8 90° | 0.23
4: C1-O2-C3-C4 0°; C4-C5-C6-C7 133°; C5-C6-C7-C8 -163° | 0.24

**COC=C=CCO**

1: C1-O2-C3-C4 -3°; C4-C5-C6-O7 -6°; C5-C6-O7-H15 29° | 0.00
2: C1-O2-C3-C4 0°; C4-C5-C6-O7 122°; C5-C6-O7-H15 -59° | 0.75
3: C1-O2-C3-C4 0°; C4-C5-C6-O7 -128°; C5-C6-O7-H15 -173° | 1.79
4: C1-O2-C3-C4 0°; C4-C5-C6-O7 132°; C5-C6-O7-H15 172° | 2.07

**COC=C=COC(F)(F)F**

1: C1-O2-C3-C4 0°; C4-C5-O6-C7 -1°; C5-O6-C7-F8 -180° | 0.00
2: C1-O2-C3-C4 -1°; C4-C5-O6-C7 -176°; C5-O6-C7-F8 -60° | 0.36
3: C1-O2-C3-C4 0°; C4-C5-O6-C7 -163°; C5-O6-C7-F8 61° | 0.45
4: C1-O2-C3-C4 -179°; C4-C5-O6-C7 -178°; C5-O6-C7-F8 61° | 4.40

**COC=C=CSC**

1: C1-O2-C3-C4 0°; C4-C5-S6-C7 -2° | 0.00
2: C1-O2-C3-C4 -2°; C4-C5-S6-C7 163° | 2.63
3: C1-O2-C3-C4 -2°; C4-C5-S6-C7 -175° | 2.65
4: C1-O2-C3-C4 157°; C4-C5-S6-C7 -1° | 3.63

**COC=C=Cc1ccc(C)cc1**

1: C1-O2-C3-C4 0°; C4-C5-C6-C7 178° | 0.00
2: C1-O2-C3-C4 -157°; C4-C5-C6-C7 5° | 3.86
3: C1-O2-C3-C4 166°; C4-C5-C6-C7 -180° | 3.87